## Calculated geometry (gas phase, Å, at the energy minimum)

27
C8H17NO
C -0.3297 2.1088 0.0646
C 0.0036 -2.3856 -1.3917
C -0.1584 0.6734 0.5555
H -0.6231 -0.4854 2.3266
H 1.7868 0.8615 2.5076
H 0.1111 -1.9189 0.7267
H 0.2250 2.2673 -0.8590
C -0.7966 0.5144 1.9319
H 2.0361 2.1013 1.2594
H 3.0636 0.6625 1.2994
O 1.2248 0.3049 0.5803
N -0.5213 -1.4929 -2.4240
C 2.0531 1.0280 1.4613
H -1.8788 -0.0908 -0.4244
C -0.5769 -1.7939 -0.1058
H 0.7596 0.1210 -1.8585
H -0.0400 -1.6166 -3.3047
H 1.0999 -2.3592 -1.3422
H -0.8531 0.5889 -2.4470
H -0.3110 -3.4121 -1.5712
H -1.5185 -2.2776 0.1472
H -1.3841 2.3103 -0.1244
H -1.8721 0.6734 1.8557
C -0.3020 -0.1568 -1.8757
H 0.0148 2.8299 0.8048
H -0.4053 1.2420 2.6418
C -0.8074 -0.2977 -0.4342

Structure: COC(C)(C)[C@@H]1CCNC1

38
C13H22N2O
O -3.0492 0.3600 -1.4372
H 2.5120 -0.1980 0.5737
C 0.4140 -0.7240 0.5871
H 2.1311 0.0848 2.7350
H 0.7493 1.1803 2.6795
C 1.9623 -0.8362 -1.3915
N -0.8406 -0.0652 -2.2115
H 1.5912 0.6854 -2.9044
C -1.6636 0.6934 0.5405
H 0.3886 -2.4373 3.6134
H -0.3816 -0.3127 -3.0791
H 0.1748 -3.0484 1.9722
H 2.9931 -0.9870 -1.7142
C -0.1754 2.2482 -1.7648
H 1.7479 -2.4469 2.5020
N -0.2959 3.3648 -2.0452
H -0.7748 -0.7583 2.3669
C 0.6722 -2.2852 2.5722
H -0.1977 -1.5121 0.1315
H 1.3562 -1.6117 -1.8643
H -3.6394 1.3928 0.1773
C 0.2802 -0.8811 2.1179
H 2.1991 -1.9208 0.4496
C -0.1833 0.6121 0.0912
H 0.8973 0.0105 3.9828
H -2.1513 1.4571 -2.9003
C 1.4970 0.5399 -1.8259
C -2.7208 1.2659 -0.3927
H -2.0100 -0.3170 0.7635
H 0.3714 1.4298 0.5620
H 2.1226 1.2976 -1.3494
H -2.5839 -0.2290 -3.2880
H -1.7110 1.2512 1.4782
C -2.1748 0.4249 -2.5221
C 1.8514 -0.9423 0.1191
C 1.0586 0.1623 2.9156
H -2.4500 2.2401 -0.8073
C 0.0332 0.8120 -1.4332

Structure: CC(C)[C@@H]1CCC[C@@]2(C#N)NCOCC[C@@H]12